# Bonds broken and formed, calculated (isolated molecules, 298.15 K, bond dissociation enthalpies in kJ/mol, from a machine-learned potential, ±1.7 kJ/mol)

CC(C)=S + Cl (hydrogen chloride) → CC(=S)CCl + [H][H] (hydrogen); broken C-H in CC(C)=S 353, Cl-H in Cl (hydrogen chloride) 431; formed C-Cl in CC(=S)CCl 271, H-H in [H][H] (hydrogen) 435; ΔH 784 - 706 = 78 kJ/mol